**Calculated reaction enthalpies from bond strengths (isolated molecules, 298.15 K, bond dissociation enthalpies in kcal/mol, from a machine-learned potential, ±0.5 kcal/mol)**

C=CCS(=O)(=O)NCC(C)(C)C + methane, C -> C=CCS(C)(=O)=O + CC(C)(C)CN: ΔH 8.8 kcal/mol
  broken: S-N in C=CCS(=O)(=O)NCC(C)(C)C 75.3, C-H in methane, C 104.7
  formed: S-C in C=CCS(C)(=O)=O 72.4, N-H in CC(C)(C)CN 98.8

Cc1nc(CO)c[nH]1 + ammonia, N -> Cc1nc(CN)c[nH]1 + water, O: ΔH -2.8 kcal/mol
  broken: C-O in Cc1nc(CO)c[nH]1 83.2, N-H in ammonia, N 107.2
  formed: C-N in Cc1nc(CN)c[nH]1 74.6, O-H in water, O 118.6